## Conformers (computed, gas phase, atoms numbered as in the SMILES, hydrogens last, from a machine-learned potential, ±0.1 kcal/mol)

### CC#C/C=C/[C@H](C=O)[Si](C)(C)C

| conformer | shape | ΔE (kcal/mol) |
| --- | --- | --- |
| 1 | C4-C5-C6-C7 -148°; C5-C6-C7-O8 -27°; C5-C6-Si9-C10 172° | 0.00 |
| 2 | C4-C5-C6-C7 1°; C5-C6-C7-O8 145°; C5-C6-Si9-C10 -50° | 2.45 |
| 3 | C4-C5-C6-C7 -3°; C5-C6-C7-O8 143°; C5-C6-Si9-C10 64° | 2.52 |

### CC#C/C=C\[C@H](C=O)[Si](C)(C)C

| conformer | shape | ΔE (kcal/mol) |
| --- | --- | --- |
| 1 | C4-C5-C6-C7 -147°; C5-C6-C7-O8 -27°; C5-C6-Si9-C10 52° | 0.00 |
| 2 | C4-C5-C6-C7 -147°; C5-C6-C7-O8 -27°; C5-C6-Si9-C10 53° | 0.02 |
| 3 | C4-C5-C6-C7 -146°; C5-C6-C7-O8 -27°; C5-C6-Si9-C10 -69° | 0.05 |
| 4 | C4-C5-C6-C7 -144°; C5-C6-C7-O8 153°; C5-C6-Si9-C10 -56° | 0.92 |
| 5 | C4-C5-C6-C7 42°; C5-C6-C7-O8 -156°; C5-C6-Si9-C10 -160° | 2.49 |

### CC#C/C=C/[C@H](F)C=O

| conformer | shape | ΔE (kcal/mol) |
| --- | --- | --- |
| 1 | C4-C5-C6-F7 3°; C5-C6-C8-O9 -77° | 0.00 |
| 2 | C4-C5-C6-F7 -129°; C5-C6-C8-O9 -88° | 0.80 |
| 3 | C4-C5-C6-F7 -129°; C5-C6-C8-O9 115° | 1.67 |

### CC#C/C=C/[C@H](O)C=O

| conformer | shape | ΔE (kcal/mol) |
| --- | --- | --- |
| 1 | C4-C5-C6-O7 5°; C5-C6-O7-H16 -124°; C5-C6-C8-O9 126°; hydrogen bond O7-H···O9 2.03 Å | 0.00 |
| 2 | C4-C5-C6-O7 -130°; C5-C6-O7-H16 -123°; C5-C6-C8-O9 122°; hydrogen bond O7-H···O9 2.04 Å | 0.17 |
| 3 | C4-C5-C6-O7 109°; C5-C6-O7-H16 -113°; C5-C6-C8-O9 117°; hydrogen bond O7-H···O9 2.07 Å | 2.36 |
| 4 | C4-C5-C6-O7 6°; C5-C6-O7-H16 168°; C5-C6-C8-O9 -97° | 3.14 |
| 5 | C4-C5-C6-O7 -127°; C5-C6-O7-H16 51°; C5-C6-C8-O9 -90° | 3.39 |

### CC(=O)[C@H](C=O)/C=C\C(=O)O

| conformer | shape | ΔE (kcal/mol) |
| --- | --- | --- |
| 1 | C1-C2-C4-C5 -77°; C2-C4-C5-O6 3°; C2-C4-C7-C8 -159°; C7-C8-C9-O10 -6°; C8-C9-O11-H19 -180° | 0.00 |
| 2 | C1-C2-C4-C5 -163°; C2-C4-C5-O6 -127°; C2-C4-C7-C8 -99°; C7-C8-C9-O10 7°; C8-C9-O11-H19 179° | 0.65 |
| 3 | C1-C2-C4-C5 -129°; C2-C4-C5-O6 122°; C2-C4-C7-C8 -106°; C7-C8-C9-O10 15°; C8-C9-O11-H19 -180° | 1.50 |
| 4 | C1-C2-C4-C5 -78°; C2-C4-C5-O6 7°; C2-C4-C7-C8 -159°; C7-C8-C9-O10 177°; C8-C9-O11-H19 180° | 2.36 |

### CC(=O)[C@H](C=O)/C=C/C(C)(C)C

| conformer | shape | ΔE (kcal/mol) |
| --- | --- | --- |
| 1 | C1-C2-C4-C5 -130°; C2-C4-C5-O6 126°; C2-C4-C7-C8 -124°; C7-C8-C9-C10 -120° | 0.00 |
| 2 | C1-C2-C4-C5 -153°; C2-C4-C5-O6 128°; C2-C4-C7-C8 36°; C7-C8-C9-C10 -121° | 0.25 |
| 3 | C1-C2-C4-C5 97°; C2-C4-C5-O6 -116°; C2-C4-C7-C8 -105°; C7-C8-C9-C10 1° | 0.34 |
| 4 | C1-C2-C4-C5 93°; C2-C4-C5-O6 -110°; C2-C4-C7-C8 -102°; C7-C8-C9-C10 2° | 0.37 |
| 5 | C1-C2-C4-C5 -75°; C2-C4-C5-O6 -3°; C2-C4-C7-C8 -134°; C7-C8-C9-C10 -119° | 0.40 |